## Isomers of C8H9F3O2, calculated (gas phase, 298.15 K, ±1 kJ/mol)

{"isomer": "C=C(CO/C=C/C(F)(F)F)[C@H]1CO1", "enthalpy_above_the_lowest_of_these_kj_per_mol": 0}
{"isomer": "C=C(CO/C=C\\C(F)(F)F)[C@H]1CO1", "enthalpy_above_the_lowest_of_these_kj_per_mol": 10}